Calculated geometry and vibrations (gas phase, Å, at the energy minimum)

**c1ccc([C@@H]2CN(c3ccccc3)CCO2)cc1, C16H17NO**

35
C16H17NO
H 4.675 0.743 3.632
C -0.509 -2.192 -2.048
C -2.432 -3.519 -2.628
C 2.301 2.092 1.606
H -0.403 -4.211 -2.763
C -0.477 -0.024 0.352
C 3.478 1.975 2.338
H 0.634 2.568 -0.632
C -1.484 2.279 -0.454
C 3.757 0.829 3.069
O -1.567 1.240 -1.421
H -1.737 3.202 -0.970
H -2.221 2.111 0.338
C -0.106 2.383 0.159
C -2.713 -1.255 -1.842
C -0.720 0.132 -1.147
H 3.011 -1.102 3.643
H 4.185 2.793 2.323
H 0.251 0.296 -1.630
H -3.349 -0.416 -1.600
C -1.334 -1.121 -1.710
C 2.825 -0.205 3.069
H 2.126 2.992 1.039
H 0.922 -0.902 2.406
H -0.083 3.235 0.841
C 1.643 -0.100 2.353
C 1.361 1.051 1.596
C -1.053 -3.387 -2.502
C -3.259 -2.450 -2.302
N 0.166 1.164 0.896
H -4.330 -2.544 -2.407
H -2.858 -4.446 -2.985
H 0.566 -2.088 -1.960
H -1.431 -0.235 0.846
H 0.167 -0.889 0.495

Frequencies (harmonic, cm-1): 22, 37, 53, 66, 99, 163, 173, 218, 257, 287, 319, 327, 347, 410, 420, 446, 498, 515, 526, 557, 593, 625, 627, 654, 706, 711, 753, 761, 777, 828, 854, 862, 885, 889, 931, 937, 973, 976, 991, 992, 1006, 1007, 1017, 1018, 1048, 1054, 1074, 1098, 1103, 1111, 1129, 1167, 1173, 1174, 1194, 1211, 1229, 1242, 1251, 1276, 1293, 1313, 1330, 1343, 1351, 1371, 1379, 1389, 1398, 1413, 1429, 1487, 1491, 1499, 1516, 1524, 1533, 1542, 1624, 1635, 1653, 1656, 2964, 2989, 3014, 3020, 3064, 3109, 3115, 3163, 3179, 3182, 3185, 3192, 3201, 3204, 3209, 3212, 3216
Zero-point energy: 185.9 kcal/mol
Entropy at 298.15 K (vibrations below 60 cm^-1 counted as 60): 509.1 J/(mol K)
Rotational constants (GHz): 0.880, 0.221, 0.187

**c1ccc(CN2CCOCC2)cc1, C11H15NO**

28
C11H15NO
H 3.356 1.191 2.194
H -1.251 2.324 -2.464
C -0.326 -0.546 -1.384
H 3.813 -1.071 3.093
H -1.429 0.858 1.427
H -1.616 -0.826 0.927
H -2.898 1.779 -2.862
C -0.202 -0.025 -2.800
H 0.117 -0.815 -3.475
H 0.533 0.788 -2.826
C -2.104 0.985 -1.023
C -1.940 1.471 -2.448
C 1.878 -1.833 2.563
C 1.369 0.705 1.556
H -2.455 1.803 -0.393
C 0.645 -1.543 1.984
H -1.008 -1.413 -1.376
C 2.599 0.422 2.134
C 0.378 -0.275 1.479
N -0.824 0.513 -0.515
H 2.073 -2.824 2.949
C 2.856 -0.850 2.641
H -2.861 0.184 -1.001
C -0.954 0.053 0.860
H -0.115 -2.311 1.922
H 0.649 -0.875 -1.024
H 1.167 1.687 1.149
O -1.448 0.442 -3.285

Frequencies (harmonic, cm-1): 30, 58, 67, 166, 220, 261, 293, 326, 356, 411, 432, 441, 492, 509, 609, 626, 632, 710, 755, 823, 837, 861, 873, 892, 930, 935, 989, 1005, 1008, 1019, 1038, 1050, 1060, 1100, 1101, 1150, 1165, 1169, 1173, 1196, 1201, 1233, 1239, 1261, 1297, 1319, 1340, 1343, 1359, 1368, 1386, 1405, 1420, 1435, 1485, 1486, 1494, 1496, 1503, 1508, 1533, 1634, 1655, 2929, 2931, 2937, 3003, 3006, 3052, 3070, 3086, 3113, 3115, 3171, 3179, 3188, 3196, 3206
Zero-point energy: 153.5 kcal/mol
Entropy at 298.15 K (vibrations below 60 cm^-1 counted as 60): 435.2 J/(mol K)
Rotational constants (GHz): 2.091, 0.395, 0.388

**Br[C@@H]1CCN(Br)C1, C4H7Br2N**

14
C4H7Br2N
H -1.374 -1.850 -0.010
C -1.048 -0.822 -0.132
H 0.476 1.417 1.683
Br 1.124 2.051 -1.588
H 0.893 -1.518 -0.807
H 1.906 0.383 0.031
N -0.818 -0.189 1.182
C 0.243 -0.656 -0.942
Br 0.304 -1.352 2.215
H 0.053 -0.534 -2.005
C -0.037 1.002 0.821
C 0.902 0.587 -0.322
H -1.861 -0.247 -0.581
H -0.763 1.729 0.455

Frequencies (harmonic, cm-1): 39, 126, 186, 290, 323, 372, 525, 536, 651, 741, 845, 925, 936, 952, 991, 1036, 1079, 1121, 1187, 1235, 1252, 1264, 1313, 1324, 1346, 1361, 1480, 1488, 1501, 3048, 3058, 3083, 3135, 3144, 3150, 3158
Zero-point energy: 68.9 kcal/mol
Entropy at 298.15 K (vibrations below 60 cm^-1 counted as 60): 373.2 J/(mol K)
Rotational constants (GHz): 3.658, 0.443, 0.428